# Computed acidities (isolated molecules, 298.15 K, ±0.02 eV)

## NCc1oncc1O

ion formed: atom | deprotonation enthalpy (eV)
NCc1oncc1[O-]: O | 15.009

## NCc1scnc1NO

NCc1scnc1[N-]O: N | 15.439
NCc1scnc1N[O-]: O | 15.478

## NCc1snc2c([N+](=O)[O-])cnc(Cl)c12

[NH-]Cc1snc2c([N+](=O)[O-])cnc(Cl)c12: N | 15.634